Torsional profiles of C=CC=O (computed, isolated molecules, the rest relaxed at each angle, atoms numbered as in the SMILES, hydrogens last, ±0.1 kcal/mol)

{"c1_c2_c3_o4_angle_degrees": 0, "torsional_energy_kcal_per_mol": 2.1}
{"c1_c2_c3_o4_angle_degrees": 30, "torsional_energy_kcal_per_mol": 2.9}
{"c1_c2_c3_o4_angle_degrees": 60, "torsional_energy_kcal_per_mol": 5.4}
{"c1_c2_c3_o4_angle_degrees": 90, "torsional_energy_kcal_per_mol": 7.7}
{"c1_c2_c3_o4_angle_degrees": 120, "torsional_energy_kcal_per_mol": 5.2}
{"c1_c2_c3_o4_angle_degrees": 150, "torsional_energy_kcal_per_mol": 1.4}
{"c1_c2_c3_o4_angle_degrees": 180, "torsional_energy_kcal_per_mol": 0.0}
{"c1_c2_c3_o4_angle_degrees": 210, "torsional_energy_kcal_per_mol": 1.4}
{"c1_c2_c3_o4_angle_degrees": 240, "torsional_energy_kcal_per_mol": 5.2}
{"c1_c2_c3_o4_angle_degrees": 270, "torsional_energy_kcal_per_mol": 7.7}
{"c1_c2_c3_o4_angle_degrees": 300, "torsional_energy_kcal_per_mol": 5.4}
{"c1_c2_c3_o4_angle_degrees": 330, "torsional_energy_kcal_per_mol": 2.9}